Effects of one substituent, calculated (isolated molecules):

**Length of the C-C bond**

substituent      molecule                              length of the C-C bond (Å)
ethyl            CCc1cccc(C(=O)NCNC(C)=O)c1            1.493
isopropyl        CC(=O)NCNC(=O)c1cccc(C(C)C)c1         1.493
aminomethyl      CC(=O)NCNC(=O)c1cccc(CN)c1            1.494
vinyl            C=Cc1cccc(C(=O)NCNC(C)=O)c1           1.494
tert-butyl       CC(=O)NCNC(=O)c1cccc(C(C)(C)C)c1      1.494
cyclopropyl      CC(=O)NCNC(=O)c1cccc(C2CC2)c1         1.494
methoxycarbonyl  COC(=O)c1cccc(C(=O)NCNC(C)=O)c1       1.494
methylthio       CSc1cccc(C(=O)NCNC(C)=O)c1            1.494
methoxy          COc1cccc(C(=O)NCNC(C)=O)c1            1.495
dimethylamino    CC(=O)NCNC(=O)c1cccc(N(C)C)c1         1.495
mercapto         CC(=O)NCNC(=O)c1cccc(S)c1             1.495
acetyl           CC(=O)NCNC(=O)c1cccc(C(C)=O)c1        1.495
formyl           CC(=O)NCNC(=O)c1cccc(C=O)c1           1.495
carbamoyl        CC(=O)NCNC(=O)c1cccc(C(N)=O)c1        1.496
bromo            CC(=O)NCNC(=O)c1cccc(Br)c1            1.496
chloro           CC(=O)NCNC(=O)c1cccc(Cl)c1            1.496
acetoxy          CC(=O)NCNC(=O)c1cccc(OC(C)=O)c1       1.496
cyano            CC(=O)NCNC(=O)c1cccc(C#N)c1           1.496
methylsulfonyl   CC(=O)NCNC(=O)c1cccc(S(C)(=O)=O)c1    1.497
nitro            CC(=O)NCNC(=O)c1cccc([N+](=O)[O-])c1  1.497

**Length of the C=O bond**

substituent      molecule                  length of the C=O bond (Å)
fluoro           C=CCNC(=O)NCF             1.215
bromo            C=CCNC(=O)NCBr            1.215
cyano            C=CCNC(=O)NCC#N           1.215
nitro            C=CCNC(=O)NC[N+](=O)[O-]  1.215
vinyl            C=CCNC(=O)NCC=C           1.217
trifluoromethyl  C=CCNC(=O)NCC(F)(F)F      1.217
methoxycarbonyl  C=CCNC(=O)NCC(=O)OC       1.217
methoxy          C=CCNC(=O)NCOC            1.218
mercapto         C=CCNC(=O)NCS             1.218
methylsulfonyl   C=CCNC(=O)NCS(C)(=O)=O    1.219
acetyl           C=CCNC(=O)NCC(C)=O        1.219
formyl           C=CCNC(=O)NCC=O           1.219
amino            C=CCNC(=O)NCN             1.219
dimethylamino    C=CCNC(=O)NCN(C)C         1.220
tert-butyl       C=CCNC(=O)NCC(C)(C)C      1.220
methyl           C=CCNC(=O)NCC             1.220
ethyl            C=CCNC(=O)NCCC            1.220
phenyl           C=CCNC(=O)NCc1ccccc1      1.221
aminomethyl      C=CCNC(=O)NCCN            1.221
carbamoyl        C=CCNC(=O)NCC(N)=O        1.228